Geometry and vibrations of c1ccc(CO[C@H]2C[C@@H]3SCNC[C@@H]3CCO2)cc1, C15H21NO2S, calculated (gas phase, Å, at the energy minimum)

40
c1ccc(CO[C@H]2C[C@@H]3SCNC[C@@H]3CCO2)cc1 C15H21NO2S
O 1.090 0.434 -2.113
H -2.239 3.944 2.743
H -3.780 0.156 2.109
C -2.506 3.232 1.966
C -1.782 1.799 -0.177
C 2.106 -2.402 -1.979
H 1.544 -2.283 -2.897
H -0.842 0.293 2.157
C -1.242 -0.260 1.307
O 0.787 0.423 0.197
C 2.465 0.079 -1.994
C 3.532 -2.693 0.385
H -3.311 3.661 1.352
S -1.047 3.053 0.916
H -0.413 -1.113 -0.522
H -4.219 1.463 0.998
C -0.853 1.455 -1.337
C 2.976 -3.809 -0.228
H -1.274 0.601 -1.872
H 3.779 -0.560 0.310
C 0.593 1.127 -0.990
H -0.829 2.287 -2.042
H 1.179 2.040 -0.844
C -2.301 0.580 0.601
H 3.001 0.839 -1.419
C 3.370 -1.432 -0.182
H -2.663 2.276 -0.618
H -1.729 -1.157 1.700
H 2.854 0.077 -3.012
H -2.793 -0.053 -0.149
C 2.259 -3.661 -1.412
H 3.098 -4.788 0.213
H 0.525 -1.434 0.931
H 1.825 -4.526 -1.894
H -3.562 2.121 3.287
C -0.081 -0.681 0.427
C -3.391 1.025 1.578
H 4.086 -2.801 1.308
C 2.658 -1.277 -1.368
N -2.872 1.965 2.564

Frequencies (harmonic, cm-1): 25, 31, 39, 64, 104, 123, 157, 188, 203, 230, 269, 288, 292, 330, 339, 357, 395, 408, 408, 448, 474, 514, 554, 602, 612, 627, 628, 646, 695, 708, 726, 760, 789, 829, 832, 859, 868, 884, 916, 924, 950, 955, 977, 987, 1004, 1005, 1019, 1021, 1034, 1049, 1059, 1065, 1079, 1103, 1108, 1127, 1165, 1172, 1184, 1188, 1197, 1207, 1227, 1238, 1254, 1270, 1292, 1297, 1300, 1316, 1318, 1336, 1343, 1359, 1361, 1374, 1392, 1400, 1404, 1421, 1424, 1432, 1477, 1479, 1480, 1482, 1488, 1496, 1503, 1516, 1533, 1635, 1654, 2929, 2950, 2987, 3007, 3024, 3026, 3030, 3032, 3049, 3077, 3089, 3091, 3099, 3104, 3112, 3172, 3176, 3186, 3194, 3206, 3530
Zero-point energy: 905.4 kJ/mol
Entropy at 298.15 K (vibrations below 60 cm^-1 counted as 60): 543.7 J/(mol K)
Rotational constants (GHz): 0.794, 0.190, 0.175